## Proton affinity by substituent (computed, isolated molecules, 298.15 K, ±0.5 kcal/mol)

substituent      molecule                  product                        proton affinity (kcal/mol)
vinyl            C=CC(O)C(=O)OCC(=O)O      C=CC([OH2+])C(=O)OCC(=O)O      196.6
mercapto         O=C(O)COC(=O)C(O)S        O=C(O)COC(=O)C([OH2+])S        194.9
methoxycarbonyl  COC(=O)C(O)C(=O)OCC(=O)O  COC(=O)C([OH2+])C(=O)OCC(=O)O  200.6
methyl           CC(O)C(=O)OCC(=O)O        CC([OH2+])C(=O)OCC(=O)O        197.2
methoxy          COC(O)C(=O)OCC(=O)O       COC([OH2+])C(=O)OCC(=O)O       195.0